Proton affinities, calculated (isolated molecules, 298.15 K, machine-learned potential, ±0.02 eV):

CN(C)C(=O)CC=O:

| ion formed | atom | proton affinity (eV) |
| --- | --- | --- |
| CN(C)C(=[OH+])CC=O | O | 9.565 |

N#CCNC(=O)OCC1CC1:

| ion formed | atom | proton affinity (eV) |
| --- | --- | --- |
| N#CCNC(=[OH+])OCC1CC1 | O | 8.789 |
| N#CCNC(=O)[OH+]CC1CC1 | O | 7.843 |

CSc1cccc(C(C)(C)C)c1:

| ion formed | atom | proton affinity (eV) |
| --- | --- | --- |
| C[SH+]c1cccc(C(C)(C)C)c1 | S | 8.900 |

C=CCCC(C=C)COC:

| ion formed | atom | proton affinity (eV) |
| --- | --- | --- |
| C=CCCC(C=C)C[OH+]C | O | 8.892 |

O=C1CC(C(F)(F)F)C(=O)N1:

| ion formed | atom | proton affinity (eV) |
| --- | --- | --- |
| O=C1CC(C(F)(F)F)C(=[OH+])N1 | O | 8.225 |
| O=C1NC(=[OH+])CC1C(F)(F)F | O | 8.191 |

CP(CNC(=O)Nc1ccccc1)c1ncc[nH]1:

| ion formed | atom | proton affinity (eV) |
| --- | --- | --- |
| CP(CNC(=O)Nc1ccccc1)c1[nH]cc[nH+]1 | N | 10.404 |
| C[PH+](CNC(=O)Nc1ccccc1)c1ncc[nH]1 | P | 9.949 |

C=CC(CC)NC=COC(F)(F)F:

| ion formed | atom | proton affinity (eV) |
| --- | --- | --- |
| C=CC(CC)[NH2+]C=COC(F)(F)F | N | 9.347 |

COC(=O)C1CCCC1C(=O)OC:

| ion formed | atom | proton affinity (eV) |
| --- | --- | --- |
| COC(=O)C1CCCC1C(=[OH+])OC | O | 9.493 |

COC(=O)C1=CC1c1ccc(C(F)(F)F)cc1:

| ion formed | atom | proton affinity (eV) |
| --- | --- | --- |
| COC(=[OH+])C1=CC1c1ccc(C(F)(F)F)cc1 | O | 8.576 |
| C[OH+]C(=O)C1=CC1c1ccc(C(F)(F)F)cc1 | O | 7.618 |

O=C(O)c1ccc(-c2ccccc2)cc1:

| ion formed | atom | proton affinity (eV) |
| --- | --- | --- |
| OC(=[OH+])c1ccc(-c2ccccc2)cc1 | O | 8.738 |

CNc1ncncc1[N+](=O)[O-]:

| ion formed | atom | proton affinity (eV) |
| --- | --- | --- |
| CNc1nc[nH+]cc1[N+](=O)[O-] | N | 9.450 |
| CNc1[nH+]cncc1[N+](=O)[O-] | N | 9.077 |
| C[NH2+]c1ncncc1[N+](=O)[O-] | N | 8.490 |